Bonds broken and formed (calculated, gas phase, 298.15 K, bond dissociation enthalpies in kcal/mol, ±0.5 kcal/mol)

2-mercaptofuran (Sc1ccco1) + ammonia (N) -> Nc1ccc(S)o1 + hydrogen ([H][H])
Broken: C-H in 2-mercaptofuran (Sc1ccco1) 119.4, N-H in ammonia (N) 107.2
Formed: C-N in Nc1ccc(S)o1 111.4, H-H in hydrogen ([H][H]) 104.1
ΔH = 226.6 - 215.5 = 11.1 kcal/mol

[N-]=[N+]=Cc1ccc(F)o1 + methane (C) -> CC=[N+]=[N-] + 2-fluorofuran (Fc1ccco1)
Broken: C-C in [N-]=[N+]=Cc1ccc(F)o1 110.8, C-H in methane (C) 104.7
Formed: C-C in CC=[N+]=[N-] 86.1, C-H in 2-fluorofuran (Fc1ccco1) 121.1
ΔH = 215.5 - 207.2 = 8.3 kcal/mol